Calculated conformers (gas phase, atoms numbered as in the SMILES, hydrogens last, ±0.1 kcal/mol)

C1CNC[C@H]2CC[C@]23CCCN[C@H]3C1

conformer	shape	energy above the lowest (kcal/mol)
1	C7 on C8 axial; C5 on C8 equatorial; C14 on C13 equatorial	0.00
2	C7 on C8 axial; C5 on C8 equatorial; C14 on C13 equatorial	1.28
3	differs in other angles	2.33
4	differs in other angles	2.89
5	differs in other angles	3.31

C1CNC[C@H]2CC[C@]23CCCN[C@@H]3C1

conformer	shape	energy above the lowest (kcal/mol)
1	C7 on C8 axial; C5 on C8 equatorial; C14 on C13 axial	0.00
2	differs in other angles	6.56
3	differs in other angles	7.11

C1CNC[C@H]2CC[C@@]23CCCN[C@H]3C1

conformer	shape	energy above the lowest (kcal/mol)
1	C7 on C8 axial; C5 on C8 equatorial; C14 on C13 axial	0.00
2	C7 on C8 axial; C5 on C8 equatorial; C14 on C13 axial	0.15
3	differs in other angles	6.78
4	differs in other angles	7.02
5	differs in other angles	7.11

C=CC/C(=N/O)c1cccs1

conformer	shape	energy above the lowest (kcal/mol)
1	C1-C2-C3-C4 -123°; C2-C3-C4-N5 -101°; C4-N5-O6-H17 178°; C3-C4-C7-C8 -168°	0.00
2	C1-C2-C3-C4 117°; C2-C3-C4-N5 -107°; C4-N5-O6-H17 177°; C3-C4-C7-C8 -164°	0.37

C=CC/C(=N\O)c1cccs1

conformer	shape	energy above the lowest (kcal/mol)
1	C1-C2-C3-C4 -122°; C2-C3-C4-N5 -87°; C4-N5-O6-H17 -179°; C3-C4-C7-C8 -8°	0.00
2	C1-C2-C3-C4 -117°; C2-C3-C4-N5 95°; C4-N5-O6-H17 180°; C3-C4-C7-C8 -2°	0.49
3	C1-C2-C3-C4 -115°; C2-C3-C4-N5 -84°; C4-N5-O6-H17 -178°; C3-C4-C7-C8 -167°	1.22
4	C1-C2-C3-C4 -117°; C2-C3-C4-N5 -83°; C4-N5-O6-H17 -178°; C3-C4-C7-C8 179°	1.23
5	C1-C2-C3-C4 114°; C2-C3-C4-N5 -92°; C4-N5-O6-H17 -179°; C3-C4-C7-C8 -177°	1.89

CC(=O)C[C@H](CO)CC(=O)O

conformer	shape	energy above the lowest (kcal/mol)
1	C1-C2-C4-C5 161°; C2-C4-C5-C6 69°; C4-C5-C6-O7 -85°; C5-C6-O7-H20 49°; C4-C5-C8-C9 -65°; hydrogen bond O7-H···O3 1.85 Å	0.00
2	C1-C2-C4-C5 -92°; C2-C4-C5-C6 -49°; C4-C5-C6-O7 -52°; C5-C6-O7-H20 79°; C4-C5-C8-C9 -164°; hydrogen bond O7-H···O3 2.11 Å	0.04
3	C1-C2-C4-C5 -175°; C2-C4-C5-C6 -167°; C4-C5-C6-O7 -60°; C5-C6-O7-H20 -172°; C4-C5-C8-C9 -168°	0.88
4	C1-C2-C4-C5 -180°; C2-C4-C5-C6 -166°; C4-C5-C6-O7 64°; C5-C6-O7-H20 -172°; C4-C5-C8-C9 63°	1.36
5	C1-C2-C4-C5 -164°; C2-C4-C5-C6 56°; C4-C5-C6-O7 51°; C5-C6-O7-H20 -178°; C4-C5-C8-C9 -67°	1.37